## Computed geometry and vibrations (isolated molecules, Å, at the energy minimum)

### COCOc1cccc(CN)c1, C9H13NO2

25
COCOc1cccc(CN)c1 C9H13NO2
C 1.334 -2.112 0.713
C 0.140 -2.457 -1.478
C -0.326 -0.503 0.029
C 1.602 -1.347 1.847
C -0.752 3.405 -0.547
H 0.364 -3.511 -1.317
H -1.274 4.192 0.003
C -1.830 1.772 0.726
H 1.095 0.431 2.957
H -2.307 2.565 1.305
H 0.732 -1.023 -2.801
H 1.872 -3.035 0.540
H -1.048 -0.162 -0.698
H 2.348 -1.676 2.556
H 1.920 -2.029 -2.371
H 0.227 3.243 -0.096
O -0.704 1.413 1.492
H -2.498 0.919 0.607
N 0.939 -1.998 -2.618
C 0.910 -0.170 2.079
O -1.516 2.211 -0.554
H -0.910 -2.392 -1.762
C -0.061 0.247 1.170
C 0.374 -1.691 -0.200
H -0.632 3.707 -1.582

Vibrational wavenumbers, cm⁻¹: 29, 46, 62, 115, 136, 180, 186, 237, 278, 317, 334, 396, 455, 463, 530, 542, 641, 656, 712, 738, 804, 875, 887, 899, 907, 957, 965, 988, 1015, 1068, 1094, 1102, 1120, 1156, 1177, 1186, 1190, 1201, 1244, 1287, 1320, 1345, 1356, 1371, 1392, 1439, 1477, 1488, 1499, 1499, 1517, 1524, 1530, 1644, 1649, 1666, 3018, 3043, 3053, 3095, 3101, 3109, 3156, 3174, 3193, 3201, 3210, 3487, 3570
Zero-point energy: 133.4 kcal/mol
Entropy at 298.15 K (vibrations below 60 cm^-1 counted as 60): 456.8 J/(mol K)
Rotational constants (GHz): 1.325, 0.621, 0.468

### COC[C@H]1C(=O)NC(=O)[C@H]1C#N, C7H8N2O3

20
COC[C@H]1C(=O)NC(=O)[C@H]1C#N C7H8N2O3
N 0.751 2.127 -0.332
C -2.060 0.108 0.446
O 2.596 1.205 0.688
H 1.495 -1.439 0.806
C 0.117 -2.148 -1.460
H 1.244 2.736 -0.966
O -1.374 2.515 -1.134
C -0.620 1.969 -0.380
H -1.317 1.669 1.589
C 0.358 0.352 1.156
H 0.519 0.316 2.231
H -0.802 -2.611 -1.094
C -0.976 1.025 0.775
H -0.258 -1.704 0.989
C 1.407 1.254 0.516
H 0.959 -2.823 -1.288
H 0.025 -1.949 -2.522
N -2.900 -0.657 0.235
C 0.504 -1.041 0.568
O 0.331 -0.904 -0.821

Vibrational wavenumbers, cm⁻¹: 47, 53, 118, 133, 137, 156, 203, 241, 280, 352, 374, 449, 472, 498, 554, 634, 638, 687, 716, 795, 819, 894, 928, 999, 1047, 1069, 1118, 1170, 1188, 1201, 1220, 1230, 1264, 1294, 1335, 1345, 1362, 1381, 1417, 1483, 1503, 1510, 1525, 1816, 1860, 2304, 3008, 3014, 3056, 3066, 3079, 3116, 3156, 3624
Zero-point energy: 95.7 kcal/mol
Entropy at 298.15 K (vibrations below 60 cm^-1 counted as 60): 440.3 J/(mol K)
Rotational constants (GHz): 1.140, 0.988, 0.698

### COC[C@H]1C(=O)NC(=O)[C@@H]1C#N, C7H8N2O3

20
COC[C@H]1C(=O)NC(=O)[C@@H]1C#N C7H8N2O3
H -1.911 0.517 -0.887
C -1.245 -0.177 -0.366
C 1.659 -2.031 -0.801
N 1.898 1.424 -0.278
H -1.604 -1.200 -0.529
C 0.621 1.429 -0.809
H -2.919 -0.915 1.510
H 0.849 -1.056 0.857
O 3.472 -0.062 0.508
O -1.194 0.118 1.009
C 2.379 0.180 0.079
H 2.443 2.263 -0.162
C 0.157 -0.019 -0.909
H 0.168 -0.285 -1.967
C 1.226 -0.809 -0.137
H -3.141 0.812 1.139
H -2.350 0.322 2.654
C -2.476 0.080 1.603
O 0.010 2.405 -1.150
N 1.959 -2.996 -1.361

Vibrational wavenumbers, cm⁻¹: 29, 63, 106, 116, 125, 138, 218, 230, 275, 322, 381, 446, 466, 508, 581, 627, 635, 662, 693, 758, 852, 899, 946, 1032, 1047, 1072, 1133, 1174, 1187, 1198, 1209, 1243, 1258, 1291, 1340, 1351, 1381, 1381, 1419, 1483, 1502, 1511, 1526, 1816, 1859, 2303, 3001, 3010, 3051, 3071, 3073, 3083, 3153, 3623
Zero-point energy: 95.6 kcal/mol
Entropy at 298.15 K (vibrations below 60 cm^-1 counted as 60): 445.8 J/(mol K)
Rotational constants (GHz): 1.198, 0.753, 0.586

### N#Cc1cc(/N=N/[C@H]2C[C@H]3CCCN[C@H]3C2)ccn1, C14H17N5

36
N#Cc1cc(/N=N/[C@H]2C[C@H]3CCCN[C@H]3C2)ccn1 C14H17N5
N -1.608 -1.828 -0.168
H 2.207 -1.292 0.822
H 0.540 -0.794 1.143
H -0.738 -3.236 -1.506
N 1.493 1.748 -0.838
H -1.030 2.598 -0.079
H 1.440 -3.195 -0.499
H 0.060 -4.543 0.881
H -1.431 -3.738 2.605
C -2.119 -2.796 0.795
H 1.023 -3.578 1.983
H -0.901 -2.074 2.392
C 1.955 4.092 -0.617
C 0.118 -1.242 -1.792
C -0.575 4.700 0.114
H 2.972 3.874 -0.908
C 0.665 -2.662 0.060
C 1.546 5.390 -0.317
N -3.008 5.295 0.816
H -2.337 -1.548 -0.811
C -1.919 5.054 0.506
C -0.281 3.371 -0.157
C -0.471 -2.345 -0.918
C 1.126 -0.479 -0.903
C 0.225 -3.524 1.240
H -0.652 -0.575 -2.181
H -3.037 -2.401 1.229
N 0.307 5.709 0.044
H 2.104 -0.404 -1.380
H -2.361 -3.761 0.322
H 2.248 6.211 -0.371
C 1.197 -1.272 0.416
N 0.640 0.868 -0.620
H 0.643 -1.675 -2.643
C 1.026 3.069 -0.530
C -1.069 -3.018 1.870

Vibrational wavenumbers, cm⁻¹: 8, 17, 40, 76, 81, 139, 160, 166, 193, 246, 283, 306, 320, 340, 363, 367, 423, 439, 477, 492, 512, 523, 561, 586, 622, 647, 657, 730, 750, 763, 786, 830, 855, 878, 881, 888, 904, 933, 938, 962, 984, 994, 997, 1006, 1026, 1034, 1056, 1088, 1098, 1103, 1107, 1142, 1149, 1166, 1203, 1208, 1230, 1258, 1263, 1279, 1284, 1290, 1308, 1310, 1332, 1334, 1354, 1368, 1372, 1379, 1384, 1402, 1417, 1423, 1472, 1483, 1490, 1493, 1495, 1496, 1510, 1567, 1624, 1632, 2287, 2930, 2952, 3018, 3031, 3047, 3054, 3063, 3067, 3071, 3089, 3096, 3108, 3120, 3188, 3214, 3227, 3530
Zero-point energy: 188.5 kcal/mol
Entropy at 298.15 K (vibrations below 60 cm^-1 counted as 60): 534.3 J/(mol K)
Rotational constants (GHz): 0.727, 0.172, 0.151

### N#Cc1cc(/N=N/[C@H]2C[C@@H]3CCCN[C@@H]3C2)ccn1, C14H17N5

36
N#Cc1cc(/N=N/[C@H]2C[C@@H]3CCCN[C@@H]3C2)ccn1 C14H17N5
N 1.379 -2.860 -1.461
C -0.549 -0.780 0.021
H -0.720 -0.921 -2.126
H 0.496 -2.511 0.898
H -4.447 2.704 4.379
H 3.075 -2.812 -2.643
C -3.493 2.607 3.877
H -0.618 0.736 -1.556
H 1.716 0.505 -0.989
H -0.090 2.391 2.187
C 1.635 -1.619 -0.732
H 2.690 -1.628 -0.449
H -1.444 -1.402 0.057
C -1.412 3.448 3.525
H 1.772 -3.810 -3.268
H 1.419 0.472 -3.520
N -1.820 0.326 1.528
C 1.830 -0.365 -2.952
N 0.359 5.285 4.027
N -2.601 3.558 4.137
C -2.020 1.449 2.397
H 2.061 -1.717 -4.619
H -4.001 0.776 2.842
C -0.234 -0.271 -1.398
C 1.992 -2.858 -2.786
C 1.289 -0.348 -1.525
H 2.913 -0.218 -2.916
H 0.379 -3.002 -1.556
C 0.723 -1.528 0.488
C 1.545 -1.689 -3.657
C -3.252 1.533 3.023
C -1.063 2.427 2.651
C -0.445 4.480 3.818
N -0.749 0.374 0.897
H 1.207 -0.942 1.271
H 0.477 -1.789 -3.869

Vibrational wavenumbers, cm⁻¹: 7, 8, 38, 75, 84, 138, 149, 172, 181, 230, 272, 298, 338, 339, 359, 367, 426, 447, 477, 493, 508, 524, 574, 607, 628, 637, 660, 731, 747, 750, 780, 835, 857, 876, 878, 896, 903, 924, 929, 936, 951, 982, 998, 1006, 1006, 1041, 1057, 1073, 1092, 1098, 1106, 1139, 1143, 1160, 1194, 1211, 1235, 1257, 1263, 1275, 1282, 1305, 1309, 1310, 1319, 1328, 1352, 1368, 1374, 1377, 1381, 1396, 1403, 1423, 1482, 1485, 1489, 1493, 1494, 1503, 1503, 1570, 1624, 1632, 2287, 3020, 3022, 3028, 3032, 3045, 3055, 3062, 3068, 3070, 3078, 3090, 3106, 3119, 3189, 3216, 3229, 3496
Zero-point energy: 188.4 kcal/mol
Entropy at 298.15 K (vibrations below 60 cm^-1 counted as 60): 535.6 J/(mol K)
Rotational constants (GHz): 0.952, 0.144, 0.133